# Isomers (calculated, gas phase, 298.15 K, from a machine-learned potential, ±0.2 kcal/mol)

## C11H13NO2

isomer	ΔH relative to the lowest isomer listed (kcal/mol)
Cc1ccc(CC(=O)/C=C(/N)O)cc1	0.0
Cc1ccc(CC(=O)/C=C(\N)O)cc1	5.3

## C13H19N3O5S3

isomer	ΔH relative to the lowest isomer listed (kcal/mol)
CS[C@H](NC=O)[C@H]1[C@@H](S(C)(=O)=O)CC[C@@H]1S(=O)(=O)c1ccncn1	0.0
CS[C@H](NC=O)[C@@H]1[C@H](S(C)(=O)=O)CC[C@H]1S(=O)(=O)c1ccncn1	0.8
CS[C@H](NC=O)[C@H]1[C@@H](S(C)(=O)=O)CC[C@H]1S(=O)(=O)c1ccncn1	4.4
CS[C@H](NC=O)[C@H]1[C@@H](S(=O)(=O)c2ccncn2)CC[C@H]1S(C)(=O)=O	7.8

## C8H10

isomer	ΔH relative to the lowest isomer listed (kcal/mol)
C=CC/C=C\C#CC	0.0
C=CC/C=C/C#CC	0.5

## C11H11F3

isomer	ΔH relative to the lowest isomer listed (kcal/mol)
FC(F)(F)/C=C/CCc1ccccc1	0.0
FC(F)(F)/C=C\CCc1ccccc1	2.1